**Conformers, calculated (gas phase, atoms numbered as in the SMILES, hydrogens last, ±0.004 eV)**

CP(C)/C(N)=C/c1cc(B(O)OC(=O)Nc2ccccc2)ccn1

| conformer | shape | energy above the lowest (eV) |
| --- | --- | --- |
| 1 | C1-P2-C4-N5 -54°; P2-C4-N5-H31 -173°; C4-C6-C7-C8 179°; C8-C9-B10-O11 -177°; C9-B10-O11-H35 179°; hydrogen bond N5-H···N24 2.00 Å; hydrogen bond O11-H···O14 1.86 Å | 0.000 |
| 2 | C1-P2-C4-N5 -77°; P2-C4-N5-H31 -171°; C4-C6-C7-C8 -179°; C8-C9-B10-O11 1°; C9-B10-O11-H35 -180°; hydrogen bond N5-H···N24 1.98 Å; hydrogen bond O11-H···O14 1.85 Å | 0.005 |
| 3 | C1-P2-C4-N5 -75°; P2-C4-N5-H31 -170°; C4-C6-C7-C8 -177°; C8-C9-B10-O11 3°; C9-B10-O11-H35 179°; hydrogen bond N5-H···N24 1.98 Å; hydrogen bond O11-H···O14 1.85 Å | 0.078 |
| 4 | C1-P2-C4-N5 46°; P2-C4-N5-H31 171°; C4-C6-C7-C8 179°; C8-C9-B10-O11 -4°; C9-B10-O11-H35 -179°; hydrogen bond N5-H···N24 1.99 Å; hydrogen bond O11-H···O14 1.85 Å | 0.085 |
| 5 | C1-P2-C4-N5 49°; P2-C4-N5-H31 158°; C4-C6-C7-C8 -29°; C8-C9-B10-O11 4°; C9-B10-O11-H35 -180°; hydrogen bond O11-H···O14 1.85 Å | 0.268 |

CP(C)/C(N)=C\c1cc(B(O)OC(=O)Nc2ccccc2)ccn1

| conformer | shape | energy above the lowest (eV) |
| --- | --- | --- |
| 1 | C1-P2-C4-N5 -91°; P2-C4-N5-H31 -164°; C4-C6-C7-C8 164°; C8-C9-B10-O11 1°; C9-B10-O11-H35 -180°; hydrogen bond O11-H···O14 1.85 Å | 0.000 |
| 2 | C1-P2-C4-N5 -9°; P2-C4-N5-H31 29°; C4-C6-C7-C8 -163°; C8-C9-B10-O11 -178°; C9-B10-O11-H35 180°; hydrogen bond O11-H···O14 1.86 Å | 0.005 |
| 3 | C1-P2-C4-N5 -7°; P2-C4-N5-H31 29°; C4-C6-C7-C8 -164°; C8-C9-B10-O11 178°; C9-B10-O11-H35 -180°; hydrogen bond O11-H···O14 1.85 Å | 0.005 |
| 4 | C1-P2-C4-N5 6°; P2-C4-N5-H31 -37°; C4-C6-C7-C8 -167°; C8-C9-B10-O11 -4°; C9-B10-O11-H35 -180°; hydrogen bond O11-H···O14 1.85 Å | 0.007 |
| 5 | C1-P2-C4-N5 -5°; P2-C4-N5-H31 -163°; C4-C6-C7-C8 29°; C8-C9-B10-O11 146°; C9-B10-O11-H35 -3° | 0.260 |

CP(C)[C@@H](N)C(=O)Nc1ncnc(C#N)n1

| conformer | shape | energy above the lowest (eV) |
| --- | --- | --- |
| 1 | C1-P2-C4-N5 171°; P2-C4-N5-H24 -154°; P2-C4-C6-O7 79°; C4-C6-N8-C9 172°; C6-N8-C9-N10 180°; hydrogen bond N8-H···N5 2.09 Å | 0.000 |
| 2 | C1-P2-C4-N5 -177°; P2-C4-N5-H24 -41°; P2-C4-C6-O7 -87°; C4-C6-N8-C9 14°; C6-N8-C9-N10 172° | 0.076 |
| 3 | C1-P2-C4-N5 83°; P2-C4-N5-H24 -146°; P2-C4-C6-O7 87°; C4-C6-N8-C9 173°; C6-N8-C9-N10 172°; hydrogen bond N8-H···N5 2.11 Å | 0.098 |
| 4 | C1-P2-C4-N5 -50°; P2-C4-N5-H24 89°; P2-C4-C6-O7 -118°; C4-C6-N8-C9 178°; C6-N8-C9-N10 -12° | 0.113 |
| 5 | C1-P2-C4-N5 -48°; P2-C4-N5-H24 -158°; P2-C4-C6-O7 77°; C4-C6-N8-C9 175°; C6-N8-C9-N10 0°; hydrogen bond N8-H···N5 2.10 Å | 0.145 |

CP(C)[C@@H](N)C1(C(C)(C)C)CCCC1

| conformer | shape | energy above the lowest (eV) |
| --- | --- | --- |
| 1 | C1-P2-C4-N5 60°; P2-C4-N5-H22 -44°; P2-C4-C6-C7 176°; C4-C6-C7-C8 75° | 0.000 |
| 2 | C1-P2-C4-N5 62°; P2-C4-N5-H22 -158°; P2-C4-C6-C7 178°; C4-C6-C7-C8 -45° | 0.051 |
| 3 | C1-P2-C4-N5 158°; P2-C4-N5-H22 -54°; P2-C4-C6-C7 -170°; C4-C6-C7-C8 74° | 0.062 |
| 4 | C1-P2-C4-N5 -30°; P2-C4-N5-H22 -63°; P2-C4-C6-C7 -64°; C4-C6-C7-C8 -51° | 0.097 |

CP(C)[C@@H](N)c1[nH]cnc1C#N

| conformer | shape | energy above the lowest (eV) |
| --- | --- | --- |
| 1 | C1-P2-C4-N5 180°; P2-C4-N5-H20 -44°; P2-C4-C6-N7 -89° | 0.000 |
| 2 | C1-P2-C4-N5 173°; P2-C4-N5-H20 -53°; P2-C4-C6-N7 -79° | 0.043 |
| 3 | C1-P2-C4-N5 55°; P2-C4-N5-H20 -165°; P2-C4-C6-N7 39° | 0.107 |
| 4 | C1-P2-C4-N5 51°; P2-C4-N5-H20 -52°; P2-C4-C6-N7 -94° | 0.128 |

CP(C)[C@@H](N)c1nnc(NC#N)o1

| conformer | shape | energy above the lowest (eV) |
| --- | --- | --- |
| 1 | C1-P2-C4-N5 177°; P2-C4-N5-H21 -178°; P2-C4-C6-N7 111°; N8-C9-N10-C11 169° | 0.000 |
| 2 | C1-P2-C4-N5 57°; P2-C4-N5-H21 76°; P2-C4-C6-N7 -105°; N8-C9-N10-C11 171° | 0.008 |
| 3 | C1-P2-C4-N5 -82°; P2-C4-N5-H21 -50°; P2-C4-C6-N7 91°; N8-C9-N10-C11 -162° | 0.019 |
| 4 | C1-P2-C4-N5 59°; P2-C4-N5-H21 71°; P2-C4-C6-N7 115°; N8-C9-N10-C11 171° | 0.037 |